Electron affinities of radicals, computed (gas phase, 298.15 K, machine-learned potential, ±0.6 kcal/mol)

radical: anion, electron affinity (kcal/mol)
CC(C)(C)N1CCC(C[NH])CC1=O: CC(C)(C)N1CCC(C[NH-])CC1=O, 26.4
CC(=O)COC(=O)[CH]N(C)C: CC(=O)COC(=O)[CH-]N(C)C, 34.7
COC1C[C](C#N)CO1: COC1C[C-](C#N)CO1, 36.7
CC(C)(C)N1CCC(CN)[CH]C1=O: CC(C)(C)N1CCC(CN)[CH-]C1=O, 37.1
[CH2]C(=O)NC1(CCc2ccccc2)CCCC(O)c2oncc2C1: [CH2-]C(=O)NC1(CCc2ccccc2)CCCC(O)c2oncc2C1, 44.1
CC(=O)[CH]OC(=O)CN(C)C: CC(=O)[CH-]OC(=O)CN(C)C, 46.8
[NH]c1noc(B(O)O)n1: [NH-]c1noc(B(O)O)n1, 48.1
O=C(O)[CH]CCc1ccc([N+](=O)[O-])cc1: O=C(O)[CH-]CCc1ccc([N+](=O)[O-])cc1, 51.6
[CH2]C(=O)COC(=O)CN(C)C: [CH2-]C(=O)COC(=O)CN(C)C, 51.6
[NH]C(=N)CS: N=C([NH-])CS, 56.5
N=C(N)C[S]: N=C(N)C[S-], 58.9
[NH]c1ccc2ccc(Br)cc2n1: [NH-]c1ccc2ccc(Br)cc2n1, 60.5
CC(C)CNC(=O)[C](C=O)CC1CC1: CC(C)CNC(=O)[C-](C=O)CC1CC1, 63.1
CC(=O)NC1(CCc2ccccc2)CCCC([O])c2oncc2C1: CC(=O)NC1(CCc2ccccc2)CCCC([O-])c2oncc2C1, 65.8
CC[N]S(=O)(=O)c1cccc(C(C)(C)C)c1: CC[N-]S(=O)(=O)c1cccc(C(C)(C)C)c1, 72.5
CC(C)C[N]C(=O)C(C=O)CC1CC1: CC(C)C[N-]C(=O)C(C=O)CC1CC1, 74.0
CC(=O)[N]C1(CCc2ccccc2)CCCC(O)c2oncc2C1: CC(=O)[N-]C1(CCc2ccccc2)CCCC(O)c2oncc2C1, 75.4
Nc1noc(B([O])O)n1: Nc1noc(B([O-])O)n1, 88.2
[O]C(=O)CCCc1ccc([N+](=O)[O-])cc1: O=C([O-])CCCc1ccc([N+](=O)[O-])cc1, 88.8